Calculated electron affinities of radicals (gas phase, 298.15 K, from a machine-learned potential, ±0.6 kcal/mol):

radical	anion	electron affinity (kcal/mol)
COCc1cc([O])c2c(F)cncc2n1	COCc1cc([O-])c2c(F)cncc2n1	77.4